**Bonds broken and formed, computed (gas phase, 298.15 K, bond dissociation enthalpies in kcal/mol, from a machine-learned potential, ±0.7 kcal/mol)**

CN(C)COC(=O)c1cccc([N+](=O)[O-])c1 + ClCl → Cl + CN(C)COC(=O)c1cc([N+](=O)[O-])ccc1Cl
Broken: H-C in CN(C)COC(=O)c1cccc([N+](=O)[O-])c1 115.0, Cl-Cl in ClCl 57.8
Formed: H-Cl in Cl 103.0, C-Cl in CN(C)COC(=O)c1cc([N+](=O)[O-])ccc1Cl 93.1
ΔH = 172.8 - 196.1 = -23.3 kcal/mol